Calculated enthalpies of homolysis (isolated molecules, 298.15 K, ±2 kJ/mol)

**COc1cnc(C(F)(F)F)nc1**

| bond | radicals formed | enthalpy of homolysis (kJ/mol) |
| --- | --- | --- |
| C-O | [CH3] + [O]c1cnc(C(F)(F)F)nc1 | 291.9 |
| C-H | [CH2]Oc1cnc(C(F)(F)F)nc1 + [H] | 413.9 |
| C-O | C[O] + FC(F)(F)c1nc[c]cn1 | 432.3 |
| C-C | COc1cn[c]nc1 + F[C](F)F | 439.3 |
| C-H | COc1[c]nc(C(F)(F)F)nc1 + [H] | 444.0 |
| C-F | COc1cnc([C](F)F)nc1 + [F] | 495.5 |

**COc1cnc(C(N)=O)nc1**

| bond | radicals formed | enthalpy of homolysis (kJ/mol) |
| --- | --- | --- |
| C-O | [CH3] + NC(=O)c1ncc([O])cn1 | 285.1 |
| C-C | COc1cn[c]nc1 + N[C]=O | 409.4 |
| C-H | [CH2]Oc1cnc(C(N)=O)nc1 + [H] | 413.2 |
| C-N | COc1cnc([C]=O)nc1 + [NH2] | 430.3 |
| C-O | C[O] + NC(=O)c1nc[c]cn1 | 431.0 |
| C-H | COc1[c]nc(C(N)=O)nc1 + [H] | 438.3 |
| N-H | COc1cnc(C([NH])=O)nc1 + [H] | 481.8 |

**COc1cnc(C=O)nc1**

| bond | radicals formed | enthalpy of homolysis (kJ/mol) |
| --- | --- | --- |
| C-O | [CH3] + [O]c1cnc(C=O)nc1 | 286.2 |
| C-H | COc1cnc([C]=O)nc1 + [H] | 387.7 |
| C-C | COc1cn[c]nc1 + [CH]=O | 390.2 |
| C-H | [CH2]Oc1cnc(C=O)nc1 + [H] | 413.6 |
| C-O | C[O] + O=Cc1nc[c]cn1 | 432.1 |
| C-H | COc1[c]nc(C=O)nc1 + [H] | 439.3 |

**COc1cnc(CO)nc1**

| bond | radicals formed | enthalpy of homolysis (kJ/mol) |
| --- | --- | --- |
| C-O | [CH3] + [O]c1cnc(CO)nc1 | 279.9 |
| C-H | COc1cnc([CH]O)nc1 + [H] | 337.1 |
| C-O | [CH2]c1ncc(OC)cn1 + [OH] | 356.1 |
| C-H | [CH2]Oc1cnc(CO)nc1 + [H] | 412.1 |
| C-C | COc1cn[c]nc1 + [CH2]O | 422.2 |
| C-O | C[O] + OCc1nc[c]cn1 | 428.3 |
| C-H | COc1[c]nc(CO)nc1 + [H] | 441.4 |
| O-H | COc1cnc(C[O])nc1 + [H] | 455.8 |

**COc1cnc(Cc2ccccc2)nc1**

| bond | radicals formed | enthalpy of homolysis (kJ/mol) |
| --- | --- | --- |
| C-O | [CH3] + [O]c1cnc(Cc2ccccc2)nc1 | 275.2 |
| C-H | COc1cnc([CH]c2ccccc2)nc1 + [H] | 343.5 |
| C-C | COc1cn[c]nc1 + [CH2]c1ccccc1 | 379.1 |
| C-C | [CH2]c1ncc(OC)cn1 + [c]1ccccc1 | 386.9 |
| C-H | [CH2]Oc1cnc(Cc2ccccc2)nc1 + [H] | 411.0 |
| C-O | C[O] + [c]1cnc(Cc2ccccc2)nc1 | 425.8 |
| C-H | COc1[c]nc(Cc2ccccc2)nc1 + [H] | 438.5 |
| C-H | COc1cnc(Cc2c[c]ccc2)nc1 + [H] | 470.4 |
| C-H | COc1cnc(Cc2cc[c]cc2)nc1 + [H] | 471.9 |
| C-H | COc1cnc(Cc2[c]cccc2)nc1 + [H] | 472.5 |